# Conformers of C=C(C)[C@@H]1C(=O)NC(=O)[C@@H]1c1ccc(OC)cc1 (calculated, gas phase, atoms numbered as in the SMILES, hydrogens last, ±0.004 eV)

conformer: shape, energy above the lowest (eV)
1: C1-C2-C4-C5 -128°; C8-C10-C11-C12 170°; C13-C14-O15-C16 -179°, 0.000
2: C1-C2-C4-C5 -132°; C8-C10-C11-C12 -18°; C13-C14-O15-C16 -180°, 0.010
3: C1-C2-C4-C5 -127°; C8-C10-C11-C12 -11°; C13-C14-O15-C16 179°, 0.010
4: C1-C2-C4-C5 5°; C8-C10-C11-C12 -64°; C13-C14-O15-C16 1°, 0.012